## Conformers, calculated (gas phase, atoms numbered as in the SMILES, hydrogens last, ±0.4 kJ/mol)

### C[P@@](CC(F)F)[C@@H]1CCC[C@H](/C(Cl)=N\c2nnon2)C1

| conformer | shape | ΔE (kJ/mol) |
| --- | --- | --- |
| 1 | C1-P2-C3-C4 -171°; P2-C3-C4-F5 -66°; C1-P2-C7-C8 83°; C10-C11-C12-Cl13 -51°; C12-N14-C15-N16 56°; P2 on C7 equatorial; C12 on C11 equatorial | 0.0 |
| 2 | C1-P2-C3-C4 -87°; P2-C3-C4-F5 -177°; C1-P2-C7-C8 -174°; C10-C11-C12-Cl13 -22°; C12-N14-C15-N16 155°; P2 on C7 equatorial; C12 on C11 equatorial | 4.8 |
| 3 | C1-P2-C3-C4 170°; P2-C3-C4-F5 43°; C1-P2-C7-C8 168°; C10-C11-C12-Cl13 -52°; C12-N14-C15-N16 54°; P2 on C7 equatorial; C12 on C11 equatorial | 7.8 |
| 4 | C1-P2-C3-C4 48°; P2-C3-C4-F5 -173°; C1-P2-C7-C8 -169°; C10-C11-C12-Cl13 85°; C12-N14-C15-N16 72°; P2 on C7 equatorial; C12 on C11 equatorial | 10.1 |
| 5 | C1-P2-C3-C4 172°; P2-C3-C4-F5 49°; C1-P2-C7-C8 76°; C10-C11-C12-Cl13 82°; C12-N14-C15-N16 74°; P2 on C7 equatorial; C12 on C11 equatorial | 10.1 |

### C[P@@](CC(F)F)[C@H]1CCC[C@H](/C(Cl)=N/c2nnon2)C1

| conformer | shape | ΔE (kJ/mol) |
| --- | --- | --- |
| 1 | C1-P2-C3-C4 -90°; P2-C3-C4-F5 -179°; C1-P2-C7-C8 59°; C10-C11-C12-Cl13 178°; C12-N14-C15-N16 72°; P2 on C7 equatorial; C12 on C11 axial | 0.0 |
| 2 | C1-P2-C3-C4 51°; P2-C3-C4-F5 -170°; C1-P2-C7-C8 68°; C10-C11-C12-Cl13 166°; C12-N14-C15-N16 -79°; P2 on C7 equatorial; C12 on C11 axial | 3.7 |
| 3 | C1-P2-C3-C4 50°; P2-C3-C4-F5 -172°; C1-P2-C7-C8 71°; C10-C11-C12-Cl13 166°; C12-N14-C15-N16 93°; P2 on C7 equatorial; C12 on C11 axial | 3.9 |
| 4 | C1-P2-C3-C4 49°; P2-C3-C4-F5 71°; C1-P2-C7-C8 70°; C10-C11-C12-Cl13 -60°; C12-N14-C15-N16 80°; P2 on C7 axial; C12 on C11 equatorial | 8.3 |
| 5 | C1-P2-C3-C4 -87°; P2-C3-C4-F5 175°; C1-P2-C7-C8 176°; C10-C11-C12-Cl13 55°; C12-N14-C15-N16 73°; P2 on C7 equatorial; C12 on C11 axial | 9.2 |

### CP(C)[C@@H](O)Cc1cc(CCO)ncn1

| conformer | shape | ΔE (kJ/mol) |
| --- | --- | --- |
| 1 | C1-P2-C4-O5 50°; P2-C4-O5-H23 169°; P2-C4-C6-C7 168°; C4-C6-C7-C8 -132°; C8-C9-C10-C11 146°; hydrogen bond O5-H···N15 1.98 Å; hydrogen bond O12-H···N13 2.07 Å | 0.0 |
| 2 | C1-P2-C4-O5 168°; P2-C4-O5-H23 80°; P2-C4-C6-C7 -54°; C4-C6-C7-C8 127°; C8-C9-C10-C11 153°; hydrogen bond O5-H···N15 2.02 Å; hydrogen bond O12-H···N13 2.08 Å | 2.2 |
| 3 | C1-P2-C4-O5 59°; P2-C4-O5-H23 92°; P2-C4-C6-C7 -63°; C4-C6-C7-C8 118°; C8-C9-C10-C11 105°; hydrogen bond O5-H···N15 2.01 Å | 7.4 |
| 4 | C1-P2-C4-O5 51°; P2-C4-O5-H23 178°; P2-C4-C6-C7 167°; C4-C6-C7-C8 -146°; C8-C9-C10-C11 101°; hydrogen bond O5-H···N15 2.00 Å | 8.0 |
| 5 | C1-P2-C4-O5 51°; P2-C4-O5-H23 -71°; P2-C4-C6-C7 171°; C4-C6-C7-C8 110°; C8-C9-C10-C11 142°; hydrogen bond O12-H···N13 2.04 Å | 10.5 |

### O=C(O)c1cc2c(Br)c[nH]c2cn1

| conformer | shape | ΔE (kJ/mol) |
| --- | --- | --- |
| 1 | O1-C2-O3-H14 180°; O1-C2-C4-C5 0°; hydrogen bond O3-H···N13 1.97 Å | 0.0 |
| 2 | O1-C2-O3-H14 0°; O1-C2-C4-C5 -1° | 15.4 |
| 3 | O1-C2-O3-H14 0°; O1-C2-C4-C5 179° | 19.7 |